Proton affinities (calculated, isolated molecules, 298.15 K, ±0.02 eV)

CS(=O)(=O)c1ccno1:

ion formed: atom; proton affinity (eV)
CS(=O)(=O)c1cc[nH+]o1: N; 8.419
CS(=O)(=[OH+])c1ccno1: O; 8.053

CS(=O)c1cc(-c2ccc([N+](=O)[O-])cc2)on1:

CS(=[OH+])c1cc(-c2ccc([N+](=O)[O-])cc2)on1: O; 8.886
CS(=O)c1cc(-c2ccc([N+](=O)[O-])cc2)o[nH+]1: N; 8.809